**Calculated reaction energies (isolated molecules, 298.15 K, ±0.6 kcal/mol)**

| reaction | type | ΔH (kcal/mol) |
| --- | --- | --- |
| FCCCCOCCl + hydrogen chloride, Cl -> COCCCCF + chlorine, ClCl | reverse of the chlorination of a saturated carbon | 32.4 |
| CCCOC + CCF -> COCCCCF + methane, C | reverse of the exchange of groups with methane | -2.9 |
| COCCC(Cl)CF + hydrogen chloride, Cl -> COCCCCF + chlorine, ClCl | reverse of the chlorination of a saturated carbon | 30.4 |
| CCCCF + dimethyl ether, COC -> COCCCCF + methane, C | reverse of the exchange of groups with methane | -6.1 |
| COCCCC(Cl)OC + hydrogen chloride, Cl -> COCCCCOC + chlorine, ClCl | reverse of the chlorination of a saturated carbon | 35.2 |
| CCCCOC + dimethyl ether, COC -> COCCCCOC + methane, C | reverse of the exchange of groups with methane | -5.9 |
| COCCC(Cl)COC + hydrogen chloride, Cl -> COCCCCOC + chlorine, ClCl | reverse of the chlorination of a saturated carbon | 31.0 |
| CCCOC + CCOC -> COCCCCOC + methane, C | reverse of the exchange of groups with methane | -2.7 |
| CCCS + CCOC -> COCCCCS + methane, C | reverse of the exchange of groups with methane | -2.6 |
| COCCC(Cl)CS + hydrogen chloride, Cl -> COCCCCS + chlorine, ClCl | reverse of the chlorination of a saturated carbon | 32.4 |
| CCCOC + CCS -> COCCCCS + methane, C | reverse of the exchange of groups with methane | -2.9 |
| COC(Cl)CCCS + hydrogen chloride, Cl -> COCCCCS + chlorine, ClCl | reverse of the chlorination of a saturated carbon | 34.8 |
| CN(C)CCCOCCl + hydrogen chloride, Cl -> COCCCN(C)C + chlorine, ClCl | reverse of the chlorination of a saturated carbon | 32.6 |
| CCN(C)C + CCOC -> COCCCN(C)C + methane, C | reverse of the exchange of groups with methane | -2.9 |
| COCC(Cl)CN(C)C + hydrogen chloride, Cl -> COCCCN(C)C + chlorine, ClCl | reverse of the chlorination of a saturated carbon | 29.7 |
| CCCN(C)C + dimethyl ether, COC -> COCCCN(C)C + methane, C | reverse of the exchange of groups with methane | -6.1 |
| ethane, CC + COCCCNC=O -> COCCCNC(C)=O + methane, C | reverse of the exchange of groups with methane | -8.6 |
| CC(=O)NCCCOCCl + hydrogen chloride, Cl -> COCCCNC(C)=O + chlorine, ClCl | reverse of the chlorination of a saturated carbon | 31.6 |
| CCCNC(C)=O + dimethyl ether, COC -> COCCCNC(C)=O + methane, C | reverse of the exchange of groups with methane | -7.1 |
| acetic acid, CC(=O)O + COCCCN -> COCCCNC(C)=O + water, O | reverse of the hydrolysis of the C(=O)-N bond | -7.3 |
| COCC(Cl)CNC(C)=O + hydrogen chloride, Cl -> COCCCNC(C)=O + chlorine, ClCl | reverse of the chlorination of a saturated carbon | 29.9 |
| CCCN[N+](=O)[O-] + dimethyl ether, COC -> COCCCN[N+](=O)[O-] + methane, C | reverse of the exchange of groups with methane | -7.7 |
| COCCC(Cl)N[N+](=O)[O-] + hydrogen chloride, Cl -> COCCCN[N+](=O)[O-] + chlorine, ClCl | reverse of the chlorination of a saturated carbon | 31.2 |
| COC(Cl)CCN[N+](=O)[O-] + hydrogen chloride, Cl -> COCCCN[N+](=O)[O-] + chlorine, ClCl | reverse of the chlorination of a saturated carbon | 33.3 |
| CCCOC + CN[N+](=O)[O-] -> COCCCN[N+](=O)[O-] + methane, C | reverse of the exchange of groups with methane | -6.8 |
| CS(=O)CCCOCCl + hydrogen chloride, Cl -> COCCCS(C)=O + chlorine, ClCl | reverse of the chlorination of a saturated carbon | 32.4 |
| CCOC + CCS(C)=O -> COCCCS(C)=O + methane, C | reverse of the exchange of groups with methane | -3.3 |
| CCCS(C)=O + dimethyl ether, COC -> COCCCS(C)=O + methane, C | reverse of the exchange of groups with methane | -6.5 |
| COCC(Cl)CS(C)=O + hydrogen chloride, Cl -> COCCCS(C)=O + chlorine, ClCl | reverse of the chlorination of a saturated carbon | 28.7 |
| NC(=O)CCCOOCCl + hydrogen chloride, Cl -> COOCCCC(N)=O + chlorine, ClCl | reverse of the chlorination of a saturated carbon | 32.1 |
| CCC(N)=O + CCOOC -> COOCCCC(N)=O + methane, C | reverse of the exchange of groups with methane | -4.1 |
| CCCC(N)=O + COOC -> COOCCCC(N)=O + methane, C | reverse of the exchange of groups with methane | -6.9 |
| methanol, CO + NC(=O)CCCO -> COOCCCC(N)=O + hydrogen, [H][H] | reverse of the reduction of the peroxide with hydrogen | 67.8 |
| COOCCCC(=O)O + ammonia, N -> COOCCCC(N)=O + water, O | reverse of the hydrolysis of the C(=O)-N bond | -0.8 |
| COOCC(Cl)CC(N)=O + hydrogen chloride, Cl -> COOCCCC(N)=O + chlorine, ClCl | reverse of the chlorination of a saturated carbon | 28.6 |